Geometry, calculated (gas phase, Å, at the energy minimum)

C=Cc1c(S(C)(=O)=O)c(Br)nc2nnnc(C=O)c12, C10H7BrN4O3S:

26
C=Cc1c(S(C)(=O)=O)c(Br)nc2nnnc(C=O)c12 C10H7BrN4O3S
C 3.3974 -0.3004 0.4076
O -2.3219 2.6998 -1.1504
H -3.7847 0.2848 -0.8135
H -2.7059 -0.7197 -1.8512
Br -3.2780 1.6861 1.5723
S -1.8042 1.4052 -1.4515
H -3.6553 0.6156 -2.5651
C 0.1837 -0.0727 2.3454
N 1.8272 -1.1287 3.5614
N 2.6794 -1.0332 2.4975
O 3.3906 0.5948 -0.3967
H 0.6943 -2.3215 -0.8453
C 0.8943 -0.2749 -1.3343
H 1.4907 -1.9381 -2.4704
N 0.6598 -0.6026 3.5199
N -1.0497 0.4660 2.4268
C 0.9073 -0.1534 1.1577
C 1.0394 -1.5818 -1.5564
H 1.2218 0.4604 -2.0489
C -3.1293 0.2662 -1.6785
O -0.9074 1.2417 -2.5519
C -1.5699 0.9238 1.3252
C -0.9740 0.7974 0.0268
C 2.2554 -0.5600 1.3512
C 0.2654 0.1814 -0.0720
H 4.2737 -0.9361 0.5944

Rotational constants (GHz): 0.438, 0.234, 0.167

NC(=O)c1cccc(CO)c1N, C8H10N2O2:

22
NC(=O)c1cccc(CO)c1N C8H10N2O2
H -1.5187 -0.4382 2.6302
H -1.1465 1.8207 2.7262
N 1.6587 -2.0868 -2.2764
C 0.1561 0.5432 -0.1622
N 0.6295 1.6912 -0.7366
C -0.1310 -1.8679 -0.0900
O 1.2581 0.0617 -2.8054
C -0.6702 1.9540 1.7528
H -2.2314 2.5083 0.7279
H -1.2192 -2.6694 1.5743
C -0.5173 0.6215 1.0811
H 0.1372 2.5322 -0.4851
C -0.9985 -0.5273 1.6844
O -1.3911 2.9058 0.9676
H 1.8430 -2.7273 -1.5280
H 2.2668 -2.1217 -3.0753
C -0.8228 -1.7825 1.1036
H 0.3072 2.4097 1.9133
H 0.9017 1.5953 -1.7033
C 1.1262 -0.8580 -2.0069
C 0.3750 -0.7305 -0.7311
H -0.0128 -2.8339 -0.5610

Rotational constants (GHz): 1.599, 0.712, 0.509